Conformers of COC[C@H](NCCO)C(=O)O (calculated, gas phase, atoms numbered as in the SMILES, hydrogens last, ±0.1 kcal/mol):

{"conformer": "1", "shape": "C1-O2-C3-C4 172°; O2-C3-C4-N5 52°; C3-C4-N5-C6 84°; C4-N5-C6-C7 -175°; N5-C6-C7-O8 59°; hydrogen bond O11-H···N5 1.90 Å", "energy_above_the_lowest_kcal_per_mol": 0.00}
{"conformer": "2", "shape": "C1-O2-C3-C4 -180°; O2-C3-C4-N5 -59°; C3-C4-N5-C6 158°; C4-N5-C6-C7 158°; N5-C6-C7-O8 -65°; hydrogen bond O11-H···N5 1.97 Å", "energy_above_the_lowest_kcal_per_mol": 0.18}
{"conformer": "3", "shape": "C1-O2-C3-C4 -175°; O2-C3-C4-N5 -60°; C3-C4-N5-C6 -53°; C4-N5-C6-C7 109°; N5-C6-C7-O8 -70°; hydrogen bond O8-H···O2 1.87 Å; hydrogen bond O11-H···N5 1.95 Å", "energy_above_the_lowest_kcal_per_mol": 0.30}
{"conformer": "4", "shape": "C1-O2-C3-C4 173°; O2-C3-C4-N5 53°; C3-C4-N5-C6 84°; C4-N5-C6-C7 85°; N5-C6-C7-O8 64°; hydrogen bond N5-H···O2 2.26 Å; hydrogen bond O11-H···N5 1.93 Å", "energy_above_the_lowest_kcal_per_mol": 0.35}
{"conformer": "5", "shape": "C1-O2-C3-C4 180°; O2-C3-C4-N5 60°; C3-C4-N5-C6 -179°; C4-N5-C6-C7 -74°; N5-C6-C7-O8 -53°; hydrogen bond O8-H···N5 2.21 Å; hydrogen bond O11-H···O2 1.82 Å", "energy_above_the_lowest_kcal_per_mol": 1.11}